# Geometry and vibrations of CC(=O)CCSCc1ccc(F)cc1, C11H13FOS (computed, gas phase, Å, at the energy minimum)

27
CC(=O)CCSCc1ccc(F)cc1 C11H13FOS
H -0.803 -2.871 3.573
H -1.675 0.874 0.375
C 0.188 -2.800 3.137
H 2.102 -0.669 2.522
C -1.060 3.272 -1.908
C -0.550 -0.918 -1.301
C -0.732 0.554 -1.520
C -0.448 2.524 -2.900
H 0.204 0.562 -3.450
H -0.113 3.008 -3.805
H 0.408 -3.711 2.577
S 1.183 -1.408 -1.031
C 1.644 -1.246 1.711
F -1.221 4.593 -2.101
C -1.510 2.709 -0.731
H 2.247 -2.148 1.598
C 1.643 -0.434 0.428
H -1.159 -1.260 -0.469
H -0.831 -1.480 -2.193
C 0.262 -1.629 2.197
H 0.943 -2.712 3.918
H -1.980 3.331 0.017
C -1.340 1.339 -0.543
C -0.285 1.162 -2.694
O -0.726 -1.010 1.862
H 2.642 -0.049 0.235
H 0.966 0.416 0.500

Vibrational wavenumbers, cm⁻¹: 29, 43, 47, 56, 98, 119, 139, 158, 211, 287, 305, 326, 371, 420, 423, 428, 472, 481, 539, 595, 643, 664, 699, 746, 753, 773, 833, 842, 855, 857, 887, 939, 963, 980, 984, 1029, 1036, 1073, 1109, 1172, 1177, 1188, 1211, 1233, 1244, 1262, 1279, 1318, 1323, 1342, 1386, 1411, 1447, 1455, 1462, 1473, 1475, 1485, 1551, 1644, 1657, 1772, 3011, 3042, 3066, 3069, 3081, 3112, 3125, 3139, 3164, 3182, 3192, 3213, 3214
Zero-point energy: 135.5 kcal/mol
Entropy at 298.15 K (vibrations below 60 cm^-1 counted as 60): 504.1 J/(mol K)
Rotational constants (GHz): 1.217, 0.304, 0.271